Acidities, calculated (isolated molecules, 298.15 K, ±0.5 kcal/mol):

O=C(CO)CC(O)C(F)F:

ion formed,atom,deprotonation enthalpy (kcal/mol)
O=C([CH-]C(O)C(F)F)CO,C,340.3
O=C([CH-]O)CC(O)C(F)F,C,343.8
O=C(CO)CC([O-])C(F)F,O,344.8

C=NC(=O)CC(C)(C)C:

ion formed,atom,deprotonation enthalpy (kcal/mol)
C=NC(=O)[CH-]C(C)(C)C,C,357.1

CC(=O)OCC(=O)NCCN:

ion formed,atom,deprotonation enthalpy (kcal/mol)
CC(=O)OCC(=O)[N-]CCN,N,351.3
[CH2-]C(=O)OCC(=O)NCCN,C,355.9
CC(=O)O[CH-]C(=O)NCCN,C,368.4
CC(=O)OCC(=O)NCC[NH-],N,373.7

CC(=O)Nc1ncc(C(=O)OC=O)nc1N:

ion formed,atom,deprotonation enthalpy (kcal/mol)
CC(=O)[N-]c1ncc(C(=O)OC=O)nc1N,N,329.1
CC(=O)Nc1ncc(C(=O)OC=O)nc1[NH-],N,333.3
[CH2-]C(=O)Nc1ncc(C(=O)OC=O)nc1N,C,345.2

Cc1ccc2c(CO)c[nH]c2c1:

ion formed,atom,deprotonation enthalpy (kcal/mol)
Cc1ccc2c(CO)c[n-]c2c1,N,345.1
Cc1ccc2c(C[O-])c[nH]c2c1,O,373.6